Computed positions (Å), a relaxed molecule. Atoms in the order of the SMILES, hydrogens last

23
C7H14ClN
C -2.101 -1.294 1.228
C -0.651 -0.869 1.454
C -0.491 -0.241 2.838
C -0.210 0.084 0.382
C 0.818 -0.166 -0.435
N 1.335 0.691 -1.412
C 0.606 1.914 -1.671
C 1.917 0.074 -2.526
Cl 0.694 -0.640 -3.718
H -2.760 -0.425 1.264
H -2.426 -1.993 2.000
H -2.223 -1.769 0.256
H -0.017 -1.757 1.401
H 0.547 0.024 3.030
H -1.090 0.668 2.911
H -0.826 -0.927 3.617
H -0.771 1.007 0.295
H 1.360 -1.101 -0.354
H -0.404 1.714 -2.039
H 1.145 2.491 -2.420
H 0.541 2.499 -0.756
H 2.527 -0.770 -2.229
H 2.481 0.784 -3.119

SMILES: CC(C)/C=C/N(C)CCl